Calculated tautomers (isolated molecules, 298.15 K, ±1.7 kJ/mol):

tautomer A	tautomer B	ΔH (A to B) (kJ/mol)	ΔG (A to B) (kJ/mol)
c1cc2c(nn1)OCN2	C1=CC2=NCOC2=NN1	-15	-15
COC(=O)CCCCl	COC(O)=CCCCl	107	106
CC#CC(=O)CCCl	CC#CC(O)=CCCl	35	36
CC(=O)Cc1cnco1	CC(O)=Cc1cnco1	14	18
CC(=O)Cc1cnco1	C=C(O)Cc1cnco1	47	49
CSC(C)(C)CC=O	CSC(C)(C)C=CO	19	21
O=C(O)CC(=O)OBr	O=C(C=C(O)O)OBr	29	34
O=C(O)CC(=O)OBr	O=C(O)C=C(O)OBr	39	44
NCCC=S	NCC=CS	-4	-2
O=CC1COCO1	OC=C1COCO1	23	25
CC(CC=O)P(C)C	CC(C=CO)P(C)C	30	31
CC(=O)COCC(=O)O	CC(O)=COC=C(O)O	131	130
CC(=O)COCC(=O)O	C=C(O)COC=C(O)O	144	145
CC(=O)COCC(=O)O	CC(=O)COC=C(O)O	86	88
CC(=O)COCC(=O)O	C=C(O)COCC(=O)O	47	50
C=CC(=O)CNC(C)=O	CC=C(O)C=NC(C)=O	30	31
C=CC(=O)CNC(C)=O	C=CC(O)=CNC(=C)O	129	136
C=CC(=O)CNC(C)=O	C=CC(=O)CNC(=C)O	105	109
C=CC(=O)CNC(C)=O	C=CC(O)=CN=C(C)O	65	70
CC(CCC=O)N(C)C	CC(CC=CO)N(C)C	17	21